**Computed bond strengths of CC(=O)NCSCc1ccccc1 (gas phase, 298.15 K, machine-learned potential, ±2 kJ/mol)**

bond: radicals formed, bond dissociation enthalpy (kJ/mol)
C-S: CC(=O)NC[S] + [CH2]c1ccccc1, 272.7
C-S: [CH2]NC(C)=O + [S]Cc1ccccc1, 297.3
C-H: CC(=O)NCS[CH]c1ccccc1 + [H], 356.7
C-C: [CH3] + O=[C]NCSCc1ccccc1, 373.1
C-H: CC(=O)N[CH]SCc1ccccc1 + [H], 379.0
C-N: CC([NH])=O + [CH2]SCc1ccccc1, 380.0
C-N: C[C]=O + [NH]CSCc1ccccc1, 405.6
C-C: [CH2]SCNC(C)=O + [c]1ccccc1, 409.5
C-H: [CH2]C(=O)NCSCc1ccccc1 + [H], 413.9
N-H: CC(=O)[N]CSCc1ccccc1 + [H], 449.6
C-H: CC(=O)NCSCc1c[c]ccc1 + [H], 471.2
C-H: CC(=O)NCSCc1cc[c]cc1 + [H], 472.3
C-H: CC(=O)NCSCc1[c]cccc1 + [H], 474.5